## Calculated electron affinities of radicals (gas phase, 298.15 K, ±0.02 eV)

radical	anion	electron affinity (eV)
O=C(O)C(=O)[CH]c1ccccc1	O=C(O)C(=O)[CH-]c1ccccc1	2.947
[O]C(=O)C1C=CCCC1	O=C([O-])C1C=CCCC1	3.474
O=C(O)[C]1C=CCCC1	O=C(O)[C-]1C=CCCC1	1.553
CC(C)(C)N([NH])C1SSCCCC1(N)C#Cn1cnnn1	CC(C)(C)N([NH-])C1SSCCCC1(N)C#Cn1cnnn1	1.319
CC(C)(C)N(N)C1SSCCCC1([NH])C#Cn1cnnn1	CC(C)(C)N(N)C1SSCCCC1([NH-])C#Cn1cnnn1	2.301
COc1ccc(C([O])C=CC(=O)S)cc1	COc1ccc(C([O-])C=CC(=O)S)cc1	2.852
COc1ccc(C(O)C=CC(=O)[S])cc1	COc1ccc(C(O)C=CC(=O)[S-])cc1	3.318
[O]N=CCl	[O-]N=CCl	2.099
O=C[C]1CCC(C2CC2)C1	O=C[C-]1CCC(C2CC2)C1	1.507
O=S(=O)([C]1Cc2ocnc21)c1cccnc1	O=S(=O)(c1cccnc1)[C-]1Cc2ocnc21	2.641
C1=c2ccncc2=C[N]1	c1cc2c[n-]cc2cn1	2.422
[SiH3]C1CC1C=C[S]	[SiH3]C1CC1C=C[S-]	2.247
NCOC(=O)[C](N)C1CC1	NCOC(=O)[C-](N)C1CC1	1.057
[NH]C(C(=O)OCN)C1CC1	[NH-]C(C(=O)OCN)C1CC1	1.525